**Computed reaction enthalpies from bond strengths (gas phase, 298.15 K, bond dissociation enthalpies in kJ/mol, ±2 kJ/mol)**

CN(C)CCCCCCl + S -> CN(C)CC(S)CCCCl + [H][H]; broken C-H in CN(C)CCCCCCl 411, S-H in S 380; formed C-S in CN(C)CC(S)CCCCl 315, H-H in [H][H] 435; ΔH 791 - 750 = 41 kJ/mol